Computed electron affinities of radicals (isolated molecules, 298.15 K, ±0.6 kcal/mol)

| radical | anion | electron affinity (kcal/mol) |
| --- | --- | --- |
| [NH]C1CCCCC(C=CC#Cc2nnsn2)C1 | [NH-]C1CCCCC(C=CC#Cc2nnsn2)C1 | 30.0 |
| [O]c1ccc(-c2ccccc2)[nH]1 | [O-]c1ccc(-c2ccccc2)[nH]1 | 40.9 |
| [O]CCC1CCC2CCCCC2C1 | [O-]CCC1CCC2CCCCC2C1 | 42.8 |
| OC1=CC=C(c2ccccc2)[N]1 | Oc1ccc(-c2ccccc2)[n-]1 | 46.7 |
| [CH2]C(=O)Oc1ccc(OOC)cc1 | [CH2-]C(=O)Oc1ccc(OOC)cc1 | 52.9 |